Geometry (calculated, gas phase, Å, at the energy minimum)

27
C12H13FO
O -2.14 1.34 -0.89
C 1.51 2.89 0.95
C 0.27 -1.35 0.16
C -0.88 0.98 -1.46
C 0.25 1.09 -0.47
F -0.98 -5.27 0.12
H 1.49 -4.54 0.22
H 2.30 3.62 0.81
C -1.52 -2.99 0.11
C -0.57 -3.99 0.14
H 1.02 2.98 -1.19
C 0.79 -3.73 0.19
H -0.65 2.90 1.40
H 1.63 0.21 0.81
H -0.08 4.40 0.52
H 2.25 -2.17 0.26
C 0.76 2.47 -0.27
C -1.09 -1.67 0.13
C 1.20 -2.40 0.21
H -2.57 -3.24 0.09
C 0.76 0.04 0.19
H -0.99 -0.03 -1.82
H -2.05 2.21 -0.51
C 0.10 3.36 0.77
H -0.67 1.63 -2.31
H 1.69 2.16 1.71
H -1.83 -0.87 0.14

Structure: OC/C(=C\c1ccc(F)cc1)C1CC1

26
C11H13NO
H -1.98 -0.75 2.59
H 2.32 -2.65 1.28
H -0.16 -0.49 -1.93
H -2.47 -2.48 1.12
H 2.41 -1.23 -0.82
C -1.23 -1.42 2.16
H -0.50 -1.66 2.93
N 0.23 2.73 -2.85
C 0.59 -1.52 0.42
H 0.52 0.94 -3.83
O -1.81 -2.66 1.79
C 1.88 -0.85 0.03
H -1.81 0.89 1.11
C 0.21 1.39 -2.89
C -1.01 0.42 0.54
C -0.17 0.59 -1.83
H 0.32 -2.40 -0.14
H -0.17 4.38 -1.69
H 1.94 0.22 0.16
C -0.58 2.58 -0.60
C -0.57 1.18 -0.63
H 1.85 -1.16 2.22
C 1.83 -1.69 1.28
C -0.17 3.30 -1.71
H -0.90 3.10 0.30
C -0.55 -0.76 0.99

Structure: OC/C(=C/c1ccncc1)C1CC1

22
C8H12O2
C 1.13 -1.53 1.05
C 0.07 -1.29 0.01
H -0.68 -0.43 -2.43
H 1.56 -0.66 1.53
H 1.57 -2.74 -0.77
C 0.60 1.35 -2.37
C -0.35 0.39 -1.79
O -0.79 1.67 -2.22
C -0.38 0.09 -0.33
C 1.45 -1.73 -0.41
H -2.86 0.89 2.01
H 0.93 1.23 -3.39
O -2.16 1.33 2.50
C -0.92 0.83 2.02
H -0.16 1.41 2.54
H 1.04 -2.40 1.68
H -0.70 -2.05 -0.06
H 2.08 -1.00 -0.89
C -0.79 1.01 0.54
H 1.26 1.88 -1.69
H -0.78 -0.22 2.30
H -1.10 1.98 0.16

Structure: OC/C=C(\C1CC1)[C@@H]1CO1

30
C13H13F3O
C 0.02 -1.04 -2.73
C 0.00 0.39 -2.29
F -0.85 -1.91 4.67
F -1.24 -3.63 3.43
H -2.08 -2.52 1.46
C -0.11 -0.07 0.15
H -0.68 2.60 0.04
C 0.06 2.28 -0.68
H 2.28 2.35 -0.77
H 0.84 -1.20 -3.43
C 1.41 2.94 -0.53
H -1.92 -1.11 -2.94
H 1.48 -0.77 3.07
C 0.83 0.01 1.18
C 0.51 3.32 -1.66
C -1.26 -1.82 1.38
H 0.01 1.12 -3.09
H 1.54 3.64 0.29
F 0.79 -3.11 3.95
C -0.41 -2.60 3.60
O -1.16 -1.39 -3.46
H 0.01 4.28 -1.62
H 1.64 0.72 1.11
H -1.92 -1.03 -0.50
C -0.31 -1.74 2.38
C 0.74 -0.83 2.29
H 0.80 3.01 -2.65
H 0.16 -1.71 -1.88
C -0.02 0.83 -1.03
C -1.16 -0.98 0.27

Structure: OC/C=C(\c1ccc(C(F)(F)F)cc1)C1CC1

24
C7H13BO3
C -1.85 -1.70 0.12
C 0.33 0.56 -1.24
C 0.36 -0.40 -0.29
C -0.42 -1.66 -0.38
O 1.31 2.71 -0.15
H 0.15 -2.55 -0.14
C 0.31 0.23 2.14
H -2.29 -0.76 0.43
O 1.58 2.35 -2.44
B 1.10 1.92 -1.24
H -0.93 1.36 1.17
H 0.86 2.40 0.65
H -2.18 -2.56 0.69
H -0.47 -0.49 2.38
H -1.67 -2.85 -1.77
H 0.93 0.38 3.02
H -0.24 0.34 -2.14
H 1.58 -1.23 1.25
H 2.00 0.42 0.83
H 2.01 3.20 -2.36
O -0.28 1.50 1.86
C 1.16 -0.26 0.97
C -1.55 -1.86 -1.34
H -1.81 -1.05 -1.99

Structure: OCC/C(=C\B(O)O)C1CC1

27
C10H16O
C 0.65 0.91 3.06
H -1.01 1.41 0.96
H -0.35 1.20 3.34
H 1.32 -1.59 -3.01
H 1.17 0.31 3.79
H 0.90 0.18 -2.88
H 2.76 -1.37 -0.95
C 1.17 -0.74 -2.37
C 1.44 1.86 2.22
C -2.57 -1.06 -1.12
O -2.98 -1.26 0.22
H -2.04 -1.95 -1.49
C -0.24 0.70 0.67
H 0.97 2.79 1.93
C -1.69 0.17 -1.27
H -2.25 1.04 -0.93
H 2.32 0.39 -0.85
C -0.41 0.03 -0.48
H -2.20 -1.12 0.78
H 0.37 -2.00 -0.77
H -1.46 0.31 -2.33
H 1.61 -0.19 1.39
C 0.89 0.59 1.60
H 2.51 1.91 2.38
C 2.03 -0.60 -1.15
C 0.58 -0.96 -1.01
H -3.48 -0.95 -1.70

Structure: OCC/C(=C/C1CC1)C1CC1